## Heats of reaction (computed, gas phase, 298.15 K, ±3 kJ/mol)

| reaction | reaction enthalpy (kJ/mol) |
| --- | --- |
| CC1(C2CO2)OCCO1 + water, O = CC1(C(O)CO)OCCO1 | -98.9 |